Computed electron affinities of radicals (isolated molecules, 298.15 K, machine-learned potential, ±2 kJ/mol):

| radical | anion | electron affinity (kJ/mol) |
| --- | --- | --- |
| CN(C=CC[O])CC(F)F | CN(C=CC[O-])CC(F)F | 200 |